Calculated bond dissociation enthalpy by substituent (isolated molecules, 298.15 K, ±0.6 kcal/mol)

| substituent | molecule | product | bond dissociation enthalpy (kcal/mol) |
| --- | --- | --- | --- |
| dihydroxyboryl | CC(=O)OCC(=O)C(=O)CB(O)O | CC(=O)O[CH]C(=O)C(=O)CB(O)O + [H] | 88.1 |
| 4-fluorophenyl | CC(=O)OCC(=O)C(=O)Cc1ccc(F)cc1 | CC(=O)O[CH]C(=O)C(=O)Cc1ccc(F)cc1 + [H] | 88.4 |
| propynyl | CC#CCC(=O)C(=O)COC(C)=O | CC#CCC(=O)C(=O)[CH]OC(C)=O + [H] | 88.4 |
| H | CC(=O)OCC(=O)C(C)=O | CC(=O)O[CH]C(=O)C(C)=O + [H] | 88.6 |
| silyl | CC(=O)OCC(=O)C(=O)C[SiH3] | CC(=O)O[CH]C(=O)C(=O)C[SiH3] + [H] | 88.6 |
| carbamoyl | CC(=O)OCC(=O)C(=O)CC(N)=O | CC(=O)O[CH]C(=O)C(=O)CC(N)=O + [H] | 88.9 |
| ethynyl | C#CCC(=O)C(=O)COC(C)=O | C#CCC(=O)C(=O)[CH]OC(C)=O + [H] | 88.9 |

| substituent | molecule | product | bond dissociation enthalpy (kcal/mol) |
| --- | --- | --- | --- |
| bromo | CC(C)(C)N1CCC(Br)CC1=O | CC(C)(C)N1C[CH]C(Br)CC1=O + [H] | 97.0 |
| methylsulfonyl | CC(C)(C)N1CCC(S(C)(=O)=O)CC1=O | CC(C)(C)N1C[CH]C(S(C)(=O)=O)CC1=O + [H] | 97.9 |
| tert-butyl | CC(C)(C)C1CCN(C(C)(C)C)C(=O)C1 | CC(C)(C)C1[CH]CN(C(C)(C)C)C(=O)C1 + [H] | 98.3 |
| hydroxymethyl | CC(C)(C)N1CCC(CO)CC1=O | CC(C)(C)N1C[CH]C(CO)CC1=O + [H] | 98.8 |
| aminomethyl | CC(C)(C)N1CCC(CN)CC1=O | CC(C)(C)N1C[CH]C(CN)CC1=O + [H] | 99.0 |
| H | CC(C)(C)N1CCCCC1=O | CC(C)(C)N1C[CH]CCC1=O + [H] | 99.0 |
| acetyl | CC(=O)C1CCN(C(C)(C)C)C(=O)C1 | CC(=O)C1[CH]CN(C(C)(C)C)C(=O)C1 + [H] | 99.1 |
| cyclopropyl | CC(C)(C)N1CCC(C2CC2)CC1=O | CC(C)(C)N1C[CH]C(C2CC2)CC1=O + [H] | 99.4 |
| methyl | CC1CCN(C(C)(C)C)C(=O)C1 | CC1[CH]CN(C(C)(C)C)C(=O)C1 + [H] | 99.6 |
| trifluoromethyl | CC(C)(C)N1CCC(C(F)(F)F)CC1=O | CC(C)(C)N1C[CH]C(C(F)(F)F)CC1=O + [H] | 99.9 |
| formyl | CC(C)(C)N1CCC(C=O)CC1=O | CC(C)(C)N1C[CH]C(C=O)CC1=O + [H] | 100.0 |
| carbamoyl | CC(C)(C)N1CCC(C(N)=O)CC1=O | CC(C)(C)N1C[CH]C(C(N)=O)CC1=O + [H] | 100.1 |
| acetamido | CC(=O)NC1CCN(C(C)(C)C)C(=O)C1 | CC(=O)NC1[CH]CN(C(C)(C)C)C(=O)C1 + [H] | 100.3 |
| ethynyl | C#CC1CCN(C(C)(C)C)C(=O)C1 | C#CC1[CH]CN(C(C)(C)C)C(=O)C1 + [H] | 100.3 |
| cyano | CC(C)(C)N1CCC(C#N)CC1=O | CC(C)(C)N1C[CH]C(C#N)CC1=O + [H] | 100.4 |
| carboxy | CC(C)(C)N1CCC(C(=O)O)CC1=O | CC(C)(C)N1C[CH]C(C(=O)O)CC1=O + [H] | 100.4 |
| acetoxy | CC(=O)OC1CCN(C(C)(C)C)C(=O)C1 | CC(=O)OC1[CH]CN(C(C)(C)C)C(=O)C1 + [H] | 100.5 |
| methoxycarbonyl | COC(=O)C1CCN(C(C)(C)C)C(=O)C1 | COC(=O)C1[CH]CN(C(C)(C)C)C(=O)C1 + [H] | 100.6 |
| methoxy | COC1CCN(C(C)(C)C)C(=O)C1 | COC1[CH]CN(C(C)(C)C)C(=O)C1 + [H] | 100.8 |
| fluoro | CC(C)(C)N1CCC(F)CC1=O | CC(C)(C)N1C[CH]C(F)CC1=O + [H] | 101.1 |

| substituent | molecule | product | bond dissociation enthalpy (kcal/mol) |
| --- | --- | --- | --- |
| cyclopropyl | O=C(O)CC(=O)Nc1cccc(C2CC2)c1 | O=C(O)CC(=O)Nc1c[c]cc(C2CC2)c1 + [H] | 112.4 |
| ethyl | CCc1cccc(NC(=O)CC(=O)O)c1 | CCc1c[c]cc(NC(=O)CC(=O)O)c1 + [H] | 112.6 |
| isopropyl | CC(C)c1cccc(NC(=O)CC(=O)O)c1 | CC(C)c1c[c]cc(NC(=O)CC(=O)O)c1 + [H] | 112.6 |
| amino | Nc1cccc(NC(=O)CC(=O)O)c1 | Nc1c[c]cc(NC(=O)CC(=O)O)c1 + [H] | 112.7 |
| bromo | O=C(O)CC(=O)Nc1cccc(Br)c1 | O=C(O)CC(=O)Nc1c[c]cc(Br)c1 + [H] | 112.7 |
| methylthio | CSc1cccc(NC(=O)CC(=O)O)c1 | CSc1c[c]cc(NC(=O)CC(=O)O)c1 + [H] | 112.8 |
| acetamido | CC(=O)Nc1cccc(NC(=O)CC(=O)O)c1 | CC(=O)Nc1c[c]cc(NC(=O)CC(=O)O)c1 + [H] | 112.8 |
| methoxy | COc1cccc(NC(=O)CC(=O)O)c1 | COc1c[c]cc(NC(=O)CC(=O)O)c1 + [H] | 112.8 |
| chloro | O=C(O)CC(=O)Nc1cccc(Cl)c1 | O=C(O)CC(=O)Nc1c[c]cc(Cl)c1 + [H] | 112.8 |
| acetyl | CC(=O)c1cccc(NC(=O)CC(=O)O)c1 | CC(=O)c1c[c]cc(NC(=O)CC(=O)O)c1 + [H] | 112.8 |
| ethynyl | C#Cc1cccc(NC(=O)CC(=O)O)c1 | C#Cc1c[c]cc(NC(=O)CC(=O)O)c1 + [H] | 112.9 |
| methoxycarbonyl | COC(=O)c1cccc(NC(=O)CC(=O)O)c1 | COC(=O)c1c[c]cc(NC(=O)CC(=O)O)c1 + [H] | 112.9 |
| mercapto | O=C(O)CC(=O)Nc1cccc(S)c1 | O=C(O)CC(=O)Nc1c[c]cc(S)c1 + [H] | 112.9 |
| carboxy | O=C(O)CC(=O)Nc1cccc(C(=O)O)c1 | O=C(O)CC(=O)Nc1c[c]cc(C(=O)O)c1 + [H] | 113.0 |
| formyl | O=Cc1cccc(NC(=O)CC(=O)O)c1 | O=Cc1c[c]cc(NC(=O)CC(=O)O)c1 + [H] | 113.0 |
| carbamoyl | NC(=O)c1cccc(NC(=O)CC(=O)O)c1 | NC(=O)c1c[c]cc(NC(=O)CC(=O)O)c1 + [H] | 113.0 |
| acetoxy | CC(=O)Oc1cccc(NC(=O)CC(=O)O)c1 | CC(=O)Oc1c[c]cc(NC(=O)CC(=O)O)c1 + [H] | 113.2 |
| fluoro | O=C(O)CC(=O)Nc1cccc(F)c1 | O=C(O)CC(=O)Nc1c[c]cc(F)c1 + [H] | 113.2 |
| cyano | N#Cc1cccc(NC(=O)CC(=O)O)c1 | N#Cc1c[c]cc(NC(=O)CC(=O)O)c1 + [H] | 113.3 |
| nitro | O=C(O)CC(=O)Nc1cccc([N+](=O)[O-])c1 | O=C(O)CC(=O)Nc1c[c]cc([N+](=O)[O-])c1 + [H] | 113.4 |